Enthalpies of homolysis of CSc1cccc(C=CCC(C)C)c1, calculated (isolated molecules, 298.15 K, ±2 kJ/mol)

bond: radicals formed, enthalpy of homolysis (kJ/mol)
- C-S: methyl radical ([CH3]) + CC(C)CC=Cc1cccc([S])c1, 281.5
- C-C: [CH2]C=Cc1cccc(SC)c1 + isopropyl radical (C[CH]C), 289.2
- C-H: CSc1cccc(C=C[CH]C(C)C)c1 + hydrogen atom ([H]), 337.7
- C-S: C[S] + CC(C)CC=Cc1c[c]ccc1, 361.0
- C-C: C[CH]CC=Cc1cccc(SC)c1 + methyl radical ([CH3]), 372.0
- C-H: [CH2]Sc1cccc(C=CCC(C)C)c1 + hydrogen atom ([H]), 392.4
- C-H: CSc1cccc(C=CC[C](C)C)c1 + hydrogen atom ([H]), 407.0
- C-C: [CH]=Cc1cccc(SC)c1 + [CH2]C(C)C, 423.9
- C-H: [CH2]C(C)CC=Cc1cccc(SC)c1 + hydrogen atom ([H]), 425.8
- C-H: CSc1cccc([C]=CCC(C)C)c1 + hydrogen atom ([H]), 434.4
- C-H: CSc1cccc(C=[C]CC(C)C)c1 + hydrogen atom ([H]), 450.0
- C-H: CSc1[c]c(C=CCC(C)C)ccc1 + hydrogen atom ([H]), 466.0
- C-H: CSc1c[c]cc(C=CCC(C)C)c1 + hydrogen atom ([H]), 469.9
- C-H: CSc1[c]ccc(C=CCC(C)C)c1 + hydrogen atom ([H]), 471.1
- C-H: CSc1cc[c]c(C=CCC(C)C)c1 + hydrogen atom ([H]), 473.8
- C-C: CSc1c[c]ccc1 + [CH]=CCC(C)C, 488.5